**Computed bond dissociation enthalpies (gas phase, 298.15 K, ±0.5 kcal/mol)**

CC(=O)OCC(O)CBr

bond  radicals formed                           bond dissociation enthalpy (kcal/mol)
C-C   methyl radical, [CH3] + O=[C]OCC(O)CBr    96.1
C-O   acetyl radical, C[C]=O + [O]CC(O)CBr      100.3
C-O   CC([O])=O + [CH2]C(O)CBr                  89.5
C-C   [CH2]OC(C)=O + O[CH]CBr                   83.3
C-O   CC(=O)OC[CH]CBr + hydroxyl radical, [OH]  94.6
C-C   CC(=O)OC[CH]O + [CH2]Br                   83.2
C-Br  [CH2]C(O)COC(C)=O + bromine atom, [Br]    72.2
C-H   [CH2]C(=O)OCC(O)CBr + hydrogen atom, [H]  98.6
C-H   CC(=O)O[CH]C(O)CBr + hydrogen atom, [H]   100.4
C-H   CC(=O)OC[C](O)CBr + hydrogen atom, [H]    87.7
O-H   CC(=O)OCC([O])CBr + hydrogen atom, [H]    109.3
C-H   CC(=O)OCC(O)[CH]Br + hydrogen atom, [H]   100.2

CC(=O)OCC(O)CC(=O)O

bond  radicals formed                               bond dissociation enthalpy (kcal/mol)
C-C   methyl radical, [CH3] + O=[C]OCC(O)CC(=O)O    94.6
C-O   acetyl radical, C[C]=O + [O]CC(O)CC(=O)O      100.3
C-O   CC([O])=O + [CH2]C(O)CC(=O)O                  89.0
C-C   [CH2]OC(C)=O + O=C(O)C[CH]O                   85.7
C-O   CC(=O)OC[CH]CC(=O)O + hydroxyl radical, [OH]  97.5
C-C   CC(=O)OC[CH]O + [CH2]C(=O)O                   79.8
C-C   [CH2]C(O)COC(C)=O + O=[C]O                    94.4
C-O   CC(=O)OCC(O)C[C]=O + hydroxyl radical, [OH]   109.9
C-H   [CH2]C(=O)OCC(O)CC(=O)O + hydrogen atom, [H]  98.7
C-H   CC(=O)O[CH]C(O)CC(=O)O + hydrogen atom, [H]   99.5
C-H   CC(=O)OC[C](O)CC(=O)O + hydrogen atom, [H]    92.1
O-H   CC(=O)OCC([O])CC(=O)O + hydrogen atom, [H]    109.0
C-H   CC(=O)OCC(O)[CH]C(=O)O + hydrogen atom, [H]   95.9
O-H   CC(=O)OCC(O)CC([O])=O + hydrogen atom, [H]    110.5

CC(=O)OCC(O)CC(C)C

bond  radicals formed                                bond dissociation enthalpy (kcal/mol)
C-C   methyl radical, [CH3] + CC(C)CC(O)CO[C]=O      95.6
C-O   acetyl radical, C[C]=O + CC(C)CC(O)C[O]        99.5
C-O   CC([O])=O + [CH2]C(O)CC(C)C                    90.5
C-C   [CH2]OC(C)=O + CC(C)C[CH]O                     87.3
C-O   CC(=O)OC[CH]CC(C)C + hydroxyl radical, [OH]    96.1
C-C   CC(=O)OC[CH]O + [CH2]C(C)C                     82.9
C-C   [CH2]C(O)COC(C)=O + isopropyl radical, C[CH]C  88.7
C-C   C[CH]CC(O)COC(C)=O + methyl radical, [CH3]     88.3
C-H   [CH2]C(=O)OCC(O)CC(C)C + hydrogen atom, [H]    99.3
C-H   CC(=O)O[CH]C(O)CC(C)C + hydrogen atom, [H]     99.9
C-H   CC(=O)OC[C](O)CC(C)C + hydrogen atom, [H]      90.6
O-H   CC(=O)OCC([O])CC(C)C + hydrogen atom, [H]      107.5
C-H   CC(=O)OCC(O)[CH]C(C)C + hydrogen atom, [H]     100.5
C-H   C[C](C)CC(O)COC(C)=O + hydrogen atom, [H]      96.8
C-H   [CH2]C(C)CC(O)COC(C)=O + hydrogen atom, [H]    102.0

CC(=O)OCC(O)CC(F)(F)F

bond  radicals formed                                 bond dissociation enthalpy (kcal/mol)
C-C   methyl radical, [CH3] + O=[C]OCC(O)CC(F)(F)F    95.5
C-O   acetyl radical, C[C]=O + [O]CC(O)CC(F)(F)F      100.1
C-O   CC([O])=O + [CH2]C(O)CC(F)(F)F                  90.3
C-C   [CH2]OC(C)=O + O[CH]CC(F)(F)F                   86.4
C-O   CC(=O)OC[CH]CC(F)(F)F + hydroxyl radical, [OH]  96.3
C-C   CC(=O)OC[CH]O + [CH2]C(F)(F)F                   84.7
C-C   [CH2]C(O)COC(C)=O + F[C](F)F                    100.9
C-F   CC(=O)OCC(O)C[C](F)F + fluorine atom, [F]       127.1
C-H   [CH2]C(=O)OCC(O)CC(F)(F)F + hydrogen atom, [H]  98.6
C-H   CC(=O)O[CH]C(O)CC(F)(F)F + hydrogen atom, [H]   100.0
C-H   CC(=O)OC[C](O)CC(F)(F)F + hydrogen atom, [H]    90.5
O-H   CC(=O)OCC([O])CC(F)(F)F + hydrogen atom, [H]    108.9
C-H   CC(=O)OCC(O)[CH]C(F)(F)F + hydrogen atom, [H]   103.1